## Electron affinities of radicals, computed (isolated molecules, 298.15 K, ±2 kJ/mol)

| radical | anion | electron affinity (kJ/mol) |
| --- | --- | --- |
| CN(C)COC(=O)[N]CC1CC1 | CN(C)COC(=O)[N-]CC1CC1 | 263.3 |
| C#Cc1ccc(B(O)O)c2c1C=N[N]2 | C#Cc1ccc(B(O)O)c2[n-]ncc12 | 281.4 |
| [C]#Cc1ccc(B(O)O)c2[nH]ncc12 | [C-]#Cc1ccc(B(O)O)c2[nH]ncc12 | 322.3 |
| C#Cc1ccc(B([O])O)c2[nH]ncc12 | C#Cc1ccc(B([O-])O)c2[nH]ncc12 | 388.5 |